Bond strengths of C[Si](C)(C)c1cncc2nscc12, calculated (gas phase, 298.15 K, machine-learned potential, ±0.6 kcal/mol)

{"bond": "C-Si", "radicals_formed": "[CH3] (methyl radical) + C[Si](C)c1cncc2nscc12", "bond_dissociation_enthalpy_kcal_per_mol": 91.8}
{"bond": "C-Si", "radicals_formed": "C[Si](C)C + [c]1cncc2nscc12", "bond_dissociation_enthalpy_kcal_per_mol": 105.5}
{"bond": "C-H", "radicals_formed": "[CH2][Si](C)(C)c1cncc2nscc12 + [H] (hydrogen atom)", "bond_dissociation_enthalpy_kcal_per_mol": 101.0}
{"bond": "C-H", "radicals_formed": "C[Si](C)(C)c1[c]ncc2nscc12 + [H] (hydrogen atom)", "bond_dissociation_enthalpy_kcal_per_mol": 108.4}
{"bond": "C-H", "radicals_formed": "C[Si](C)(C)c1cn[c]c2nscc12 + [H] (hydrogen atom)", "bond_dissociation_enthalpy_kcal_per_mol": 106.2}
{"bond": "C-H", "radicals_formed": "C[Si](C)(C)c1cncc2ns[c]c12 + [H] (hydrogen atom)", "bond_dissociation_enthalpy_kcal_per_mol": 117.1}